Conformers, calculated (gas phase, atoms numbered as in the SMILES, hydrogens last, ±0.1 kcal/mol)

N[C@H]1C[C@H]2CCS[C@@H]2[C@H]1/C=N/O/C=N/O:

conformer	shape	relative energy (kcal/mol)
1	H16-N1-C2-C3 168°; C8-C9-C10-N11 -132°; C10-N11-O12-C13 -179°; N11-O12-C13-N14 -176°; C13-N14-O15-H30 179°	0.00
2	H16-N1-C2-C3 -62°; C8-C9-C10-N11 -134°; C10-N11-O12-C13 -179°; N11-O12-C13-N14 -176°; C13-N14-O15-H30 -180°	0.72
3	H16-N1-C2-C3 65°; C8-C9-C10-N11 1°; C10-N11-O12-C13 -180°; N11-O12-C13-N14 174°; C13-N14-O15-H30 180°	0.77
4	H16-N1-C2-C3 53°; C8-C9-C10-N11 -159°; C10-N11-O12-C13 115°; N11-O12-C13-N14 -16°; C13-N14-O15-H30 -176°	1.21
5	H16-N1-C2-C3 76°; C8-C9-C10-N11 -123°; C10-N11-O12-C13 -180°; N11-O12-C13-N14 180°; C13-N14-O15-H30 179°	1.74

N#Cc1ccc(CC(O)(O)CCO)cc1:

conformer	shape	relative energy (kcal/mol)
1	C5-C6-C7-C8 -94°; C6-C7-C8-O9 -62°; C7-C8-O9-H20 -163°; C7-C8-O10-H21 -66°; C7-C8-C11-C12 -174°; hydrogen bond O9-H···O13 1.90 Å	0.00
2	C5-C6-C7-C8 -108°; C6-C7-C8-O9 172°; C7-C8-O9-H20 71°; C7-C8-O10-H21 162°; C7-C8-C11-C12 174°; hydrogen bond O10-H···O13 1.88 Å	0.41
3	C5-C6-C7-C8 74°; C6-C7-C8-O9 178°; C7-C8-O9-H20 -161°; C7-C8-O10-H21 -78°; C7-C8-C11-C12 -176°; hydrogen bond O9-H···O13 1.89 Å	1.05
4	C5-C6-C7-C8 82°; C6-C7-C8-O9 -68°; C7-C8-O9-H20 179°; C7-C8-O10-H21 -53°; C7-C8-C11-C12 -73°; hydrogen bond O13-H···O10 2.00 Å	1.88
5	C5-C6-C7-C8 -96°; C6-C7-C8-O9 54°; C7-C8-O9-H20 -58°; C7-C8-O10-H21 180°; C7-C8-C11-C12 -178°; hydrogen bond O13-H···O9 2.00 Å	1.88

O=C(CC1CC1)Nc1cccc(C(F)(F)F)c1:

conformer	shape	relative energy (kcal/mol)
1	O1-C2-C3-C4 156°; C2-C3-C4-C5 85°; O1-C2-N7-C8 1°; C2-N7-C8-C9 -2°; C11-C12-C13-F14 -95°	0.00
2	O1-C2-C3-C4 158°; C2-C3-C4-C5 155°; O1-C2-N7-C8 0°; C2-N7-C8-C9 180°; C11-C12-C13-F14 -145°	0.37
3	O1-C2-C3-C4 -19°; C2-C3-C4-C5 -158°; O1-C2-N7-C8 -3°; C2-N7-C8-C9 4°; C11-C12-C13-F14 30°	1.58
4	O1-C2-C3-C4 95°; C2-C3-C4-C5 -145°; O1-C2-N7-C8 -3°; C2-N7-C8-C9 5°; C11-C12-C13-F14 -24°	1.61
5	O1-C2-C3-C4 -19°; C2-C3-C4-C5 -158°; O1-C2-N7-C8 -3°; C2-N7-C8-C9 -176°; C11-C12-C13-F14 -113°	1.89

O=CC[C@H](F)Cc1cccs1:

conformer	shape	relative energy (kcal/mol)
1	O1-C2-C3-C4 3°; C2-C3-C4-F5 -174°; C3-C4-C6-C7 46°; C4-C6-C7-C8 -108°	0.00
2	O1-C2-C3-C4 2°; C2-C3-C4-F5 -171°; C3-C4-C6-C7 51°; C4-C6-C7-C8 70°	0.16
3	O1-C2-C3-C4 109°; C2-C3-C4-F5 60°; C3-C4-C6-C7 -65°; C4-C6-C7-C8 95°	1.18
4	O1-C2-C3-C4 -16°; C2-C3-C4-F5 -72°; C3-C4-C6-C7 -66°; C4-C6-C7-C8 107°	1.26
5	O1-C2-C3-C4 138°; C2-C3-C4-F5 -61°; C3-C4-C6-C7 -66°; C4-C6-C7-C8 103°	1.40

O=CCC[C@H](Br)C1CC1:

conformer	shape	relative energy (kcal/mol)
1	O1-C2-C3-C4 0°; C2-C3-C4-C5 -176°; C3-C4-C5-Br6 -63°; C4-C5-C7-C8 -157°	0.00
2	O1-C2-C3-C4 1°; C2-C3-C4-C5 65°; C3-C4-C5-Br6 178°; C4-C5-C7-C8 -164°	0.22

C[Si@](CBr)(CCCO)c1cccc(NC(=O)O)c1:

conformer	shape	relative energy (kcal/mol)
1	C1-Si2-C3-Br4 -60°; C1-Si2-C5-C6 -58°; Si2-C5-C6-C7 -153°; C5-C6-C7-O8 171°; C6-C7-O8-H30 -74°; hydrogen bond O8-H···O16 2.14 Å	0.00
2	C1-Si2-C3-Br4 -62°; C1-Si2-C5-C6 -65°; Si2-C5-C6-C7 180°; C5-C6-C7-O8 -63°; C6-C7-O8-H30 175°	1.77
3	C1-Si2-C3-Br4 -174°; C1-Si2-C5-C6 65°; Si2-C5-C6-C7 180°; C5-C6-C7-O8 179°; C6-C7-O8-H30 63°	1.99
4	C1-Si2-C3-Br4 -174°; C1-Si2-C5-C6 69°; Si2-C5-C6-C7 -176°; C5-C6-C7-O8 -62°; C6-C7-O8-H30 179°	2.49
5	C1-Si2-C3-Br4 58°; C1-Si2-C5-C6 -61°; Si2-C5-C6-C7 180°; C5-C6-C7-O8 180°; C6-C7-O8-H30 178°	2.88